## Computed reaction enthalpies from bond strengths (isolated molecules, 298.15 K, bond dissociation enthalpies in kcal/mol, ±0.6 kcal/mol)

NC(=O)C1C=CCC=C1 + chloromethane, CCl → CNC(=O)C1C=CCC=C1 + hydrogen chloride, Cl; broken N-H in NC(=O)C1C=CCC=C1 112.9, C-Cl in chloromethane, CCl 83.6; formed N-C in CNC(=O)C1C=CCC=C1 95.9, H-Cl in hydrogen chloride, Cl 103.0; ΔH 196.5 - 198.9 = -2.4 kcal/mol

COC(CS(C)=O)=NCc1ccc(N)cc1 + hydrogen, [H][H] → aniline, Nc1ccccc1 + CN=C(CS(C)=O)OC; broken C-C in COC(CS(C)=O)=NCc1ccc(N)cc1 93.1, H-H in hydrogen, [H][H] 104.1; formed C-H in aniline, Nc1ccccc1 113.6, C-H in CN=C(CS(C)=O)OC 88.9; ΔH 197.2 - 202.5 = -5.3 kcal/mol